**Bonds broken and formed, calculated (gas phase, 298.15 K, bond dissociation enthalpies in kJ/mol, from a machine-learned potential, ±1.8 kJ/mol)**

N#CCN1CC1 + [H][H] (hydrogen) -> C1CN1 + CC#N (acetonitrile); broken N-C in N#CCN1CC1 295, H-H in [H][H] (hydrogen) 435; formed N-H in C1CN1 392, C-H in CC#N (acetonitrile) 403; ΔH 730 - 795 = -65 kJ/mol